## Enthalpies of homolysis, computed (gas phase, 298.15 K, machine-learned potential, ±0.5 kcal/mol)

### CC(=O)Oc1cc(CN)ccn1

bond  radicals formed                                 enthalpy of homolysis (kcal/mol)
C-C   methyl radical ([CH3]) + NCc1ccnc(O[C]=O)c1     92.0
C-O   acetyl radical (C[C]=O) + NCc1ccnc([O])c1       80.1
C-O   CC([O])=O + NCc1c[c]ncc1                        98.5
C-C   CC(=O)Oc1c[c]ccn1 + [CH2]N                      96.0
C-N   [CH2]c1ccnc(OC(C)=O)c1 + amino radical ([NH2])  74.6
C-H   [CH2]C(=O)Oc1cc(CN)ccn1 + hydrogen atom ([H])   98.4
C-H   CC(=O)Oc1[c]c(CN)ccn1 + hydrogen atom ([H])     113.8
C-H   CC(=O)Oc1cc([CH]N)ccn1 + hydrogen atom ([H])    79.2
N-H   CC(=O)Oc1cc(C[NH])ccn1 + hydrogen atom ([H])    100.1
C-H   CC(=O)Oc1cc(CN)[c]cn1 + hydrogen atom ([H])     114.3
C-H   CC(=O)Oc1cc(CN)c[c]n1 + hydrogen atom ([H])     108.4

### CC(=O)Oc1cc(CO)ccn1

bond  radicals formed                                   enthalpy of homolysis (kcal/mol)
C-C   methyl radical ([CH3]) + O=[C]Oc1cc(CO)ccn1       92.3
C-O   acetyl radical (C[C]=O) + [O]c1cc(CO)ccn1         80.6
C-O   CC([O])=O + OCc1c[c]ncc1                          98.6
C-C   CC(=O)Oc1c[c]ccn1 + [CH2]O                        99.5
C-O   [CH2]c1ccnc(OC(C)=O)c1 + hydroxyl radical ([OH])  82.3
C-H   [CH2]C(=O)Oc1cc(CO)ccn1 + hydrogen atom ([H])     98.6
C-H   CC(=O)Oc1[c]c(CO)ccn1 + hydrogen atom ([H])       113.8
C-H   CC(=O)Oc1cc([CH]O)ccn1 + hydrogen atom ([H])      82.8
O-H   CC(=O)Oc1cc(C[O])ccn1 + hydrogen atom ([H])       105.3
C-H   CC(=O)Oc1cc(CO)[c]cn1 + hydrogen atom ([H])       114.4
C-H   CC(=O)Oc1cc(CO)c[c]n1 + hydrogen atom ([H])       108.2